## Bond dissociation enthalpies, computed (isolated molecules, 298.15 K, machine-learned potential, ±2 kJ/mol)

### N#CC(N)(Cc1ccc(Cl)cc1)C(=O)O

bond: radicals formed; bond dissociation enthalpy (kJ/mol)
- C-H: N#CC(N)(Cc1c[c]c(Cl)cc1)C(=O)O + hydrogen atom ([H]); 479.1
- C-H: N#CC(N)(Cc1[c]cc(Cl)cc1)C(=O)O + hydrogen atom ([H]); 471.5
- O-H: N#CC(N)(Cc1ccc(Cl)cc1)C([O])=O + hydrogen atom ([H]); 461.3
- C-O: N#CC(N)([C]=O)Cc1ccc(Cl)cc1 + hydroxyl radical ([OH]); 455.7
- C-C: [CH2]C(N)(C#N)C(=O)O + Clc1cc[c]cc1; 445.7
- N-H: N#CC([NH])(Cc1ccc(Cl)cc1)C(=O)O + hydrogen atom ([H]); 433.8
- C-Cl: N#CC(N)(Cc1cc[c]cc1)C(=O)O + chlorine atom ([Cl]); 405.0
- C-C: [C]#N + N[C](Cc1ccc(Cl)cc1)C(=O)O; 393.1
- C-H: N#CC(N)([CH]c1ccc(Cl)cc1)C(=O)O + hydrogen atom ([H]); 382.6
- C-N: N#C[C](Cc1ccc(Cl)cc1)C(=O)O + amino radical ([NH2]); 307.1
- C-C: N#C[C](N)Cc1ccc(Cl)cc1 + O=[C]O; 299.0
- C-C: N#C[C](N)C(=O)O + [CH2]c1ccc(Cl)cc1; 219.3

### O=S(=O)(NCCO)c1cccc(S)c1

- C-H: O=S(=O)(NCCO)c1[c]ccc(S)c1 + hydrogen atom ([H]); 481.3
- C-H: O=S(=O)(NCCO)c1[c]c(S)ccc1 + hydrogen atom ([H]); 479.1
- C-H: O=S(=O)(NCCO)c1cc[c]c(S)c1 + hydrogen atom ([H]); 475.8
- C-H: O=S(=O)(NCCO)c1c[c]cc(S)c1 + hydrogen atom ([H]); 473.8
- O-H: [O]CCNS(=O)(=O)c1cccc(S)c1 + hydrogen atom ([H]); 445.2
- N-H: O=S(=O)([N]CCO)c1cccc(S)c1 + hydrogen atom ([H]); 423.5
- C-O: [CH2]CNS(=O)(=O)c1cccc(S)c1 + hydroxyl radical ([OH]); 402.3
- C-H: O=S(=O)(NC[CH]O)c1cccc(S)c1 + hydrogen atom ([H]); 398.7
- C-H: O=S(=O)(N[CH]CO)c1cccc(S)c1 + hydrogen atom ([H]); 397.4
- C-N: [NH]S(=O)(=O)c1cccc(S)c1 + [CH2]CO; 393.6
- C-S: O=S(=O)(NCCO)c1c[c]ccc1 + sulfanyl radical ([SH]); 368.4
- C-S: O=[S](=O)NCCO + Sc1c[c]ccc1; 355.2
- C-C: [CH2]NS(=O)(=O)c1cccc(S)c1 + [CH2]O; 351.1
- S-H: O=S(=O)(NCCO)c1cccc([S])c1 + hydrogen atom ([H]); 342.1
- N-S: O=[S](=O)c1cccc(S)c1 + [NH]CCO; 311.3